**Conformers, calculated (gas phase, atoms numbered as in the SMILES, hydrogens last, ±0.1 kcal/mol)**

**FC(F)C1NCCCN1**

conformer,shape,relative energy (kcal/mol)
1,F1-C2-C4-N5 -180°; C2 on C4 equatorial,0.00
2,F1-C2-C4-N5 -175°; C2 on C4 equatorial,3.72
3,F1-C2-C4-N5 176°,5.43
4,F1-C2-C4-N5 65°,7.69

**FC(F)[C@H]1NCN[C@@H](/N=N/c2ccccc2)[C@H]1NC[C@@H]1CCCN1**

conformer,shape,relative energy (kcal/mol)
1,F1-C2-C4-N5 -58°; N7-C8-N9-N10 -145°; N9-N10-C11-C12 169°; C8-C17-N18-C19 -140°; C17-N18-C19-C20 -177°; C2 on C4 equatorial; N9 on C8 equatorial; N18 on C17 axial; hydrogen bond N18-H···N9 2.27 Å,0.00
2,F1-C2-C4-N5 -176°; N7-C8-N9-N10 32°; N9-N10-C11-C12 -170°; C8-C17-N18-C19 -132°; C17-N18-C19-C20 78°; C2 on C4 equatorial; N9 on C8 equatorial; N18 on C17 axial,0.33
3,F1-C2-C4-N5 -59°; N7-C8-N9-N10 -146°; N9-N10-C11-C12 -20°; C8-C17-N18-C19 -150°; C17-N18-C19-C20 124°; C2 on C4 equatorial; N9 on C8 equatorial; N18 on C17 axial; hydrogen bond N18-H···N9 2.23 Å,2.26
4,F1-C2-C4-N5 32°; N7-C8-N9-N10 -123°; N9-N10-C11-C12 -14°; C8-C17-N18-C19 -65°; C17-N18-C19-C20 -55°; C2 on C4 axial; N9 on C8 axial; N18 on C17 equatorial,4.58
5,F1-C2-C4-N5 39°; N7-C8-N9-N10 -118°; N9-N10-C11-C12 -145°; C8-C17-N18-C19 -69°; C17-N18-C19-C20 -165°; C2 on C4 axial; N9 on C8 axial; N18 on C17 equatorial,5.49

**FC(F)[C@H]1NCO[C@H]2CSCCCC[C@H]21**

conformer,shape,relative energy (kcal/mol)
1,F1-C2-C4-N5 64°; C2 on C4 equatorial; C9 on C8 equatorial; C14 on C15 axial,0.00
2,F1-C2-C4-N5 56°,1.58
3,F1-C2-C4-N5 -49°; C2 on C4 equatorial; C9 on C8 equatorial; C14 on C15 axial,3.01
4,F1-C2-C4-N5 64°; C2 on C4 equatorial; C9 on C8 equatorial; C14 on C15 axial,3.63
5,F1-C2-C4-N5 54°,4.23

**FC(F)[C@H]1NCO[C@@H]2CSCCCC[C@H]21**

conformer,shape,relative energy (kcal/mol)
1,F1-C2-C4-N5 -88°; C2 on C4 axial; C9 on C8 equatorial; C14 on C15 equatorial,0.00
2,F1-C2-C4-N5 -80°; C2 on C4 axial; C9 on C8 equatorial; C14 on C15 equatorial,0.76
3,F1-C2-C4-N5 -59°; C2 on C4 axial; C9 on C8 equatorial; C14 on C15 equatorial,1.40
4,F1-C2-C4-N5 51°; C2 on C4 axial; C9 on C8 equatorial; C14 on C15 equatorial,2.11
5,F1-C2-C4-N5 -174°,3.52

**FC(F)[C@H]1O[C@H]2CCCCC[C@H]2S1**

conformer,shape,relative energy (kcal/mol)
1,F1-C2-C4-O5 -177°,0.00
2,F1-C2-C4-O5 65°,0.79
3,F1-C2-C4-O5 -66°,1.01
4,F1-C2-C4-O5 178°,1.87
5,F1-C2-C4-O5 66°,1.93

**FC(F)[C@H]1O[C@H]2CCCCC[C@@H]2S1**

conformer,shape,relative energy (kcal/mol)
1,F1-C2-C4-O5 -178°,0.00
2,F1-C2-C4-O5 -68°,0.52
3,F1-C2-C4-O5 62°,1.29
4,F1-C2-C4-O5 180°,1.63
5,F1-C2-C4-O5 63°,2.84